# Calculated conformers (isolated molecules, atoms numbered as in the SMILES, hydrogens last, ±0.004 eV)

## O=C(O)c1cc([N+](=O)[O-])ccc1Br

conformer	shape	energy above the lowest (eV)
1	O1-C2-O3-H14 0°; O1-C2-C4-C5 180°; C5-C6-N7-O8 -1°	0.000
2	O1-C2-O3-H14 -2°; O1-C2-C4-C5 -34°; C5-C6-N7-O8 179°	0.025

## O=C(O)c1cc2c(c(NS(=O)(=O)c3cnsn3)c1)NCC2

conformer	shape	energy above the lowest (eV)
1	O1-C2-O3-H22 0°; O1-C2-C4-C5 0°; C7-C8-N9-S10 110°; C8-N9-S10-O11 -169°; N9-S10-C13-C14 129°; hydrogen bond N19-H···N17 2.29 Å	0.000
2	O1-C2-O3-H22 0°; O1-C2-C4-C5 -179°; C7-C8-N9-S10 -109°; C8-N9-S10-O11 -56°; N9-S10-C13-C14 -129°; hydrogen bond N19-H···N17 2.27 Å	0.019
3	O1-C2-O3-H22 0°; O1-C2-C4-C5 -179°; C7-C8-N9-S10 84°; C8-N9-S10-O11 169°; N9-S10-C13-C14 -118°	0.032
4	O1-C2-O3-H22 0°; O1-C2-C4-C5 -178°; C7-C8-N9-S10 -92°; C8-N9-S10-O11 -161°; N9-S10-C13-C14 -120°	0.137

## O=C(O)c1cc2c(cn1)CNCC2

conformer	shape	energy above the lowest (eV)
1	O1-C2-O3-H14 -180°; O1-C2-C4-C5 0°; hydrogen bond O3-H···N9 1.97 Å	0.000
2	O1-C2-O3-H14 -180°; O1-C2-C4-C5 0°; hydrogen bond O3-H···N9 1.98 Å	0.016
3	O1-C2-O3-H14 0°; O1-C2-C4-C5 1°	0.174
4	O1-C2-O3-H14 0°; O1-C2-C4-C5 -1°	0.188
5	O1-C2-O3-H14 0°; O1-C2-C4-C5 179°	0.231